# Electron affinities of radicals, computed (isolated molecules, 298.15 K, ±0.5 kcal/mol)

{"radical": "[O]Cc1ccnc(C=O)n1", "anion": "O=Cc1nccc(C[O-])n1", "electron_affinity_kcal_per_mol": 62.8}
{"radical": "N#C[C](CO)NC(=O)c1ccccc1", "anion": "N#C[C-](CO)NC(=O)c1ccccc1", "electron_affinity_kcal_per_mol": 45.2}
{"radical": "N#CC(CO)[N]C(=O)c1ccccc1", "anion": "N#CC(CO)[N-]C(=O)c1ccccc1", "electron_affinity_kcal_per_mol": 90.9}
{"radical": "O=C([N]CS(=O)(=O)C1CCCCC1CO)c1ccccc1", "anion": "O=C([N-]CS(=O)(=O)C1CCCCC1CO)c1ccccc1", "electron_affinity_kcal_per_mol": 93.1}
{"radical": "O=C(N[CH]S(=O)(=O)C1CCCCC1CO)c1ccccc1", "anion": "O=C(N[CH-]S(=O)(=O)C1CCCCC1CO)c1ccccc1", "electron_affinity_kcal_per_mol": 54.7}
{"radical": "O=C(NCS(=O)(=O)[C]1CCCCC1CO)c1ccccc1", "anion": "O=C(NCS(=O)(=O)[C-]1CCCCC1CO)c1ccccc1", "electron_affinity_kcal_per_mol": 52.4}
{"radical": "[O]CC1CCCCC1S(=O)(=O)CNC(=O)c1ccccc1", "anion": "O=C(NCS(=O)(=O)C1CCCCC1C[O-])c1ccccc1", "electron_affinity_kcal_per_mol": 63.3}
{"radical": "CCc1cnc(C[O])nc1", "anion": "CCc1cnc(C[O-])nc1", "electron_affinity_kcal_per_mol": 46.1}
{"radical": "CC(=O)C(=O)[CH][SiH3]", "anion": "CC(=O)C(=O)[CH-][SiH3]", "electron_affinity_kcal_per_mol": 63.9}
{"radical": "[O]C1CCCC(C=O)O1", "anion": "O=CC1CCCC([O-])O1", "electron_affinity_kcal_per_mol": 60.7}
{"radical": "[O]Nc1ncc(Br)cn1", "anion": "[O-]Nc1ncc(Br)cn1", "electron_affinity_kcal_per_mol": 40.3}
{"radical": "O[N]c1ncc(Br)cn1", "anion": "O[N-]c1ncc(Br)cn1", "electron_affinity_kcal_per_mol": 55.0}
{"radical": "C[Si](C)(C)C[N]C(=O)CN", "anion": "C[Si](C)(C)C[N-]C(=O)CN", "electron_affinity_kcal_per_mol": 61.2}
{"radical": "C[Si](C)(C)CNC(=O)[CH]N", "anion": "C[Si](C)(C)CNC(=O)[CH-]N", "electron_affinity_kcal_per_mol": 20.5}